**Conformers, computed (isolated molecules, atoms numbered as in the SMILES, hydrogens last, machine-learned potential, ±0.004 eV)**

C#Cc1cc(O)cc(Br)c1S(=O)(=O)c1ccnnn1

conformer: shape, relative energy (eV)
1: C4-C5-O6-H22 0°; C8-C10-S11-O12 174°; C10-S11-C14-C15 -143°, 0.000
2: C4-C5-O6-H22 179°; C8-C10-S11-O12 174°; C10-S11-C14-C15 -144°, 0.012
3: C4-C5-O6-H22 179°; C8-C10-S11-O12 -127°; C10-S11-C14-C15 145°, 0.035
4: C4-C5-O6-H22 1°; C8-C10-S11-O12 7°; C10-S11-C14-C15 145°, 0.043

C#Cc1cc(OB(O)O)cnc1NC(=O)CC

1: C4-C5-O6-B7 -124°; C5-O6-B7-O8 -179°; O6-B7-O8-H20 0°; O6-B7-O9-H21 179°; N11-C12-N13-C14 2°, 0.000
2: C4-C5-O6-B7 133°; C5-O6-B7-O8 -179°; O6-B7-O8-H20 0°; O6-B7-O9-H21 -179°; N11-C12-N13-C14 7°, 0.031
3: C4-C5-O6-B7 -54°; C5-O6-B7-O8 1°; O6-B7-O8-H20 -177°; O6-B7-O9-H21 -179°; N11-C12-N13-C14 -4°, 0.200
4: C4-C5-O6-B7 61°; C5-O6-B7-O8 180°; O6-B7-O8-H20 -180°; O6-B7-O9-H21 178°; N11-C12-N13-C14 -4°, 0.201
5: C4-C5-O6-B7 -122°; C5-O6-B7-O8 -179°; O6-B7-O8-H20 -179°; O6-B7-O9-H21 179°; N11-C12-N13-C14 2°, 0.204

C#Cc1cc(O[C@H](C)N)cc(P(C)C)c1

1: C4-C5-O6-C7 -171°; C5-O6-C7-C8 -169°; O6-C7-N9-H22 61°; C10-C11-P12-C13 71°, 0.000
2: C4-C5-O6-C7 8°; C5-O6-C7-C8 -169°; O6-C7-N9-H22 61°; C10-C11-P12-C13 114°, 0.001
3: C4-C5-O6-C7 -173°; C5-O6-C7-C8 -168°; O6-C7-N9-H22 62°; C10-C11-P12-C13 -52°, 0.005
4: C4-C5-O6-C7 9°; C5-O6-C7-C8 -169°; O6-C7-N9-H22 60°; C10-C11-P12-C13 -49°, 0.006
5: C4-C5-O6-C7 2°; C5-O6-C7-C8 -80°; O6-C7-N9-H22 62°; C10-C11-P12-C13 -6°, 0.030

C#Cc1cc(OC(F)(F)F)ccc1Br

1: C4-C5-O6-C7 -93°; C5-O6-C7-F8 61°, 0.000
2: C4-C5-O6-C7 0°; C5-O6-C7-F8 180°, 0.016
3: C4-C5-O6-C7 180°; C5-O6-C7-F8 -180°, 0.018